# Geometry and vibrations, calculated (gas phase, Å, at the energy minimum)

## CC[C@@H](CNC(C)=O)c1nc(F)c(N)c([C@H](CO)C(C)C)n1, C15H25FN4O2

Harmonic vibrations (cm^-1): 34, 45, 52, 55, 67, 70, 83, 96, 105, 114, 130, 153, 159, 185, 200, 220, 236, 250, 259, 276, 277, 290, 296, 315, 333, 349, 359, 396, 405, 416, 438, 441, 494, 529, 549, 558, 591, 607, 611, 616, 650, 669, 713, 727, 769, 786, 819, 832, 861, 873, 890, 920, 928, 960, 973, 982, 994, 1012, 1020, 1047, 1054, 1061, 1064, 1078, 1097, 1140, 1148, 1162, 1176, 1194, 1214, 1231, 1248, 1264, 1266, 1284, 1292, 1314, 1320, 1339, 1343, 1366, 1379, 1395, 1397, 1402, 1409, 1413, 1420, 1421, 1436, 1451, 1452, 1479, 1484, 1487, 1495, 1497, 1498, 1500, 1511, 1512, 1514, 1517, 1523, 1567, 1597, 1642, 1678, 1724, 3027, 3032, 3035, 3035, 3043, 3047, 3048, 3053, 3055, 3076, 3083, 3096, 3103, 3106, 3109, 3110, 3117, 3136, 3138, 3139, 3151, 3516, 3629, 3649, 3697
Zero-point energy: 1057.3 kJ/mol
Entropy at 298.15 K (vibrations below 60 cm^-1 counted as 60): 675.8 J/(mol K)
Rotational constants (GHz): 0.374, 0.220, 0.194

47
CC[C@@H](CNC(C)=O)c1nc(F)c(N)c([C@H](CO)C(C)C)n1 C15H25FN4O2
O 2.250 -1.942 1.238
C 2.671 -0.607 0.995
H 2.086 0.082 1.604
H 1.325 -1.895 1.520
H 4.785 0.419 -1.929
H -1.968 -3.287 1.007
C 0.661 -1.685 -1.369
H -3.480 -0.544 1.432
H -3.898 3.339 -0.535
C 2.785 2.228 0.237
C 3.067 1.167 -0.825
H -3.287 1.348 -1.978
H 3.115 -0.961 -1.057
H 3.717 -0.531 1.292
H 1.726 2.276 0.476
F -1.175 -2.882 -2.175
H -3.867 0.273 -0.748
C 4.567 1.090 -1.098
H 3.344 2.026 1.152
H -3.372 -2.682 1.900
N -2.518 -0.310 1.596
N 0.217 0.535 -0.616
H 2.124 -2.910 -0.796
C -0.697 -1.748 -1.642
N -1.571 -0.816 -1.374
C -3.417 1.256 -0.899
H -4.590 2.242 0.654
H 5.105 0.724 -0.221
H 4.966 2.074 -1.341
H -1.067 1.139 1.673
H -1.604 2.291 -0.377
C -1.073 0.301 -0.831
H 1.031 -3.597 -1.846
N 1.525 -2.754 -1.597
H -2.723 1.750 1.770
H 3.104 3.204 -0.129
C 2.525 -0.238 -0.488
C -2.072 1.033 1.272
C -1.660 -1.342 1.776
O -0.447 -1.187 1.858
C 1.087 -0.446 -0.869
C -2.039 1.297 -0.248
H -1.909 -3.202 2.766
C -4.348 2.355 -0.403
C -2.285 -2.708 1.873
H -5.287 2.342 -0.954
H 2.572 1.483 -1.747

## C=C(C)/C=C\OCC(=C)c1ccc(Cl)cc1, C14H15ClO

Harmonic vibrations (cm^-1): 16, 33, 44, 53, 84, 107, 125, 174, 199, 232, 273, 304, 317, 328, 335, 387, 412, 434, 446, 471, 512, 568, 606, 635, 647, 710, 717, 751, 764, 781, 803, 816, 839, 853, 895, 934, 941, 952, 964, 965, 981, 1005, 1034, 1037, 1068, 1071, 1116, 1121, 1126, 1146, 1199, 1258, 1295, 1313, 1325, 1331, 1349, 1385, 1410, 1426, 1436, 1451, 1460, 1485, 1498, 1505, 1532, 1610, 1644, 1653, 1689, 1705, 3029, 3044, 3105, 3116, 3129, 3136, 3144, 3146, 3176, 3190, 3191, 3213, 3214, 3235, 3237
Zero-point energy: 660.3 kJ/mol
Entropy at 298.15 K (vibrations below 60 cm^-1 counted as 60): 531.7 J/(mol K)
Rotational constants (GHz): 0.599, 0.335, 0.250

31
C=C(C)/C=C\OCC(=C)c1ccc(Cl)cc1 C14H15ClO
C -2.210 -1.368 -1.992
C -0.991 -2.032 -2.041
H -0.656 -1.113 0.851
H 0.460 -1.827 1.992
C -0.490 -1.301 1.911
C 1.501 1.006 1.452
H -3.228 0.496 -1.718
C 0.504 1.031 2.346
H -1.286 -1.942 2.284
O 1.856 -0.088 0.721
C 2.426 0.243 -0.541
C -1.339 0.215 3.675
H 0.881 2.459 -2.718
C 0.151 0.072 -1.658
H 3.262 0.936 -0.410
C -1.088 0.712 -1.605
H -0.966 -3.098 -2.210
Cl -3.677 -2.264 -2.194
C -0.463 -0.013 2.683
H 2.815 -0.696 -0.931
C 1.400 0.842 -1.462
H 2.121 1.883 1.294
H 2.502 2.599 -1.837
C 0.181 -1.309 -1.865
H -1.128 1.773 -1.401
C -2.270 0.001 -1.771
H 0.413 1.959 2.897
H -1.331 1.143 4.230
C 1.601 2.034 -2.033
H 1.126 -1.832 -1.896
H -2.077 -0.526 3.948

## CC#CNC(=S)NC(=O)OC, C6H8N2O2S

Harmonic vibrations (cm^-1): 21, 47, 62, 86, 110, 143, 160, 180, 240, 243, 294, 327, 384, 407, 422, 614, 622, 638, 692, 742, 773, 790, 904, 985, 1055, 1060, 1086, 1190, 1200, 1227, 1283, 1290, 1383, 1423, 1480, 1490, 1494, 1499, 1510, 1551, 1580, 1776, 2356, 3050, 3073, 3124, 3127, 3160, 3191, 3447, 3629
Zero-point energy: 374.5 kJ/mol
Entropy at 298.15 K (vibrations below 60 cm^-1 counted as 60): 472.1 J/(mol K)
Rotational constants (GHz): 1.913, 0.439, 0.359

19
CC#CNC(=S)NC(=O)OC C6H8N2O2S
O -0.862 -1.396 1.121
H -0.447 -3.326 2.840
C 0.987 0.709 0.206
H -0.652 -0.334 -0.377
H -1.490 -2.085 3.561
H -1.292 2.816 -4.251
C -0.284 1.499 -2.947
C -0.473 -2.459 3.493
S 2.153 1.839 -0.035
H -0.571 1.407 -5.034
O 0.398 -1.435 2.991
N 0.002 0.389 -0.664
N 0.960 -0.015 1.395
C 0.075 -0.989 1.776
H -0.086 -2.704 4.474
C -0.435 2.145 -4.246
H 1.694 0.226 2.040
C -0.133 0.988 -1.869
H 0.456 2.727 -4.475

## O=C(/C=C(/O)[SiH3])CCF, C5H9FO2Si

Harmonic vibrations (cm^-1): 46, 70, 78, 122, 182, 186, 294, 329, 363, 394, 420, 461, 574, 584, 633, 693, 715, 746, 801, 853, 896, 973, 1005, 1021, 1042, 1082, 1089, 1131, 1228, 1232, 1276, 1314, 1355, 1417, 1450, 1472, 1527, 1593, 1702, 2106, 2278, 2296, 3048, 3084, 3088, 3142, 3199, 3765
Zero-point energy: 349.0 kJ/mol
Entropy at 298.15 K (vibrations below 60 cm^-1 counted as 60): 423.5 J/(mol K)
Rotational constants (GHz): 3.376, 0.593, 0.510

18
O=C(/C=C(/O)[SiH3])CCF C5H9FO2Si
H -3.352 1.918 0.017
H 2.203 -0.763 -2.035
C 2.641 -0.594 -1.054
H -0.435 -1.317 1.780
H 1.481 -2.088 -0.033
H 2.910 0.455 -0.964
Si -1.973 1.490 -0.400
C 1.704 -1.022 0.049
O 0.206 0.608 -0.826
H -3.449 0.565 1.608
O -2.729 -0.038 1.823
C -1.732 0.167 0.941
C -0.599 -0.560 1.026
H 2.175 -0.881 1.025
C 0.409 -0.259 0.028
H -1.136 2.687 -0.253
F 3.803 -1.347 -0.964
H -2.124 0.977 -1.767

## O=C(/C=C(\O)[SiH3])CCF, C5H9FO2Si

Harmonic vibrations (cm^-1): 42, 77, 97, 101, 137, 144, 194, 277, 350, 378, 422, 452, 594, 650, 678, 715, 796, 822, 840, 906, 931, 954, 962, 964, 1048, 1081, 1094, 1152, 1159, 1231, 1314, 1336, 1394, 1419, 1449, 1474, 1527, 1621, 1674, 2269, 2279, 2280, 3048, 3085, 3089, 3143, 3209, 3309
Zero-point energy: 347.9 kJ/mol
Entropy at 298.15 K (vibrations below 60 cm^-1 counted as 60): 430.4 J/(mol K)
Rotational constants (GHz): 4.232, 0.485, 0.440

18
O=C(/C=C(\O)[SiH3])CCF C5H9FO2Si
H 0.308 -0.532 -2.318
H 1.366 0.769 -1.821
H 1.040 -0.854 4.182
C 0.331 -0.450 0.461
H -1.460 1.125 -2.942
F 0.190 1.415 -4.055
O -1.256 1.135 -0.237
H 1.748 -2.359 2.422
H 1.184 -1.047 0.175
Si 0.601 -1.670 3.038
O -1.202 0.166 2.153
H -0.399 2.444 -2.429
C -0.424 1.426 -2.809
C 0.316 0.476 -1.899
H -1.502 0.710 1.386
H -0.413 -2.643 3.477
C -0.278 0.432 -0.516
C -0.151 -0.543 1.731

## CS[C@@]1(CO[C@@]23CCC[C@@H]2COC3)Cc2ccccc2CN1, C18H25NO2S

Harmonic vibrations (cm^-1): 13, 25, 45, 64, 78, 85, 124, 137, 150, 157, 184, 194, 222, 237, 274, 279, 284, 327, 340, 360, 376, 398, 406, 435, 470, 474, 503, 538, 555, 594, 600, 605, 677, 714, 719, 724, 745, 751, 759, 761, 846, 859, 868, 874, 880, 893, 914, 938, 955, 958, 964, 974, 984, 989, 998, 1003, 1013, 1031, 1033, 1055, 1057, 1081, 1099, 1101, 1116, 1122, 1142, 1146, 1173, 1183, 1187, 1202, 1204, 1217, 1220, 1240, 1241, 1259, 1269, 1277, 1292, 1297, 1301, 1305, 1320, 1325, 1345, 1347, 1348, 1355, 1366, 1371, 1382, 1401, 1412, 1471, 1480, 1483, 1489, 1494, 1495, 1500, 1504, 1507, 1509, 1520, 1522, 1535, 1633, 1656, 2959, 2992, 2998, 3008, 3036, 3041, 3044, 3046, 3047, 3049, 3069, 3086, 3091, 3103, 3105, 3111, 3112, 3115, 3140, 3152, 3165, 3168, 3190, 3205, 3514
Zero-point energy: 1067.4 kJ/mol
Entropy at 298.15 K (vibrations below 60 cm^-1 counted as 60): 608.0 J/(mol K)
Rotational constants (GHz): 0.418, 0.170, 0.138

47
CS[C@@]1(CO[C@@]23CCC[C@@H]2COC3)Cc2ccccc2CN1 C18H25NO2S
H 2.471 -2.876 0.586
H -1.672 0.537 -1.444
H 0.461 0.202 0.992
H -1.832 -0.352 0.713
H 1.605 -4.728 -0.954
H 2.420 -0.506 -2.171
H 1.718 0.631 -0.179
C 0.796 -2.912 -1.795
H -0.130 -4.829 -1.260
C -2.672 1.345 2.878
C -0.886 2.458 1.703
C 0.659 0.375 -0.071
C -0.572 3.417 -2.611
C -2.410 2.089 4.018
H -3.005 1.944 4.908
H -0.431 3.616 -0.021
H -1.604 3.184 -2.360
H -1.160 3.605 4.892
O 3.054 -2.482 -2.232
O 0.319 -0.760 -0.837
H 0.623 -4.358 1.269
C 0.667 -4.168 -0.923
C -0.623 3.200 2.857
C 2.617 -1.351 -1.499
H -3.474 0.618 2.880
C 0.458 -3.619 0.487
H -0.169 -2.615 -2.201
H 1.624 -2.327 -3.717
H -0.557 -3.231 0.594
C 1.877 -2.972 -2.868
C 1.299 -1.792 -0.847
C -1.918 1.522 1.716
H -3.274 0.595 0.359
C -0.195 1.556 -0.548
H 0.182 3.924 2.846
H -0.257 4.330 -2.114
H -0.481 3.550 -3.687
H 1.323 -1.774 1.348
C 1.460 -2.468 0.520
C -0.076 2.700 0.452
C -2.197 0.665 0.512
H 2.087 -3.976 -3.229
H 3.403 -1.087 -0.794
N -1.606 1.224 -0.702
S 0.477 2.016 -2.180
H 0.974 2.856 0.705
C -1.376 3.022 4.008